**Computed geometry and vibrations (gas phase, Å, at the energy minimum)**

O=C(Cc1ccc(C(F)(F)F)cc1)SC[N+](=O)[O-], C10H8F3NO3S

Frequencies (harmonic, cm-1): 6, 12, 16, 23, 36, 54, 80, 120, 165, 221, 233, 250, 301, 314, 347, 401, 409, 417, 451, 484, 508, 556, 574, 585, 601, 636, 645, 689, 698, 752, 784, 831, 833, 853, 866, 905, 910, 955, 975, 992, 1038, 1058, 1092, 1131, 1178, 1206, 1208, 1216, 1226, 1243, 1293, 1302, 1337, 1353, 1359, 1387, 1425, 1451, 1480, 1558, 1628, 1632, 1668, 1768, 3064, 3103, 3127, 3184, 3189, 3190, 3214, 3214
Zero-point energy: 460.6 kJ/mol
Entropy at 298.15 K (vibrations below 60 cm^-1 counted as 60): 557.6 J/(mol K)
Rotational constants (GHz): 0.686, 0.181, 0.163

26
C10H8F3NO3S
C 2.23 0.94 0.58
H -0.39 1.67 -2.36
O -4.52 -0.54 1.90
O -2.39 -0.37 1.50
C 3.56 -0.74 1.86
F 3.31 -1.92 2.44
H 0.41 -1.86 -1.36
N -3.56 -0.15 1.25
C 0.93 -1.08 -0.83
H -0.27 0.03 -3.04
H 2.73 1.73 1.13
C -1.78 0.22 -1.58
C -0.42 0.60 -2.13
H 2.09 -2.44 0.36
C 2.51 -0.39 0.84
F 4.78 -0.83 1.30
S -2.55 1.56 -0.66
F 3.65 0.18 2.82
C 0.63 0.26 -1.10
H 1.05 2.30 -0.59
H -4.71 1.30 0.29
O -2.28 -0.86 -1.69
H -4.24 -0.11 -0.71
C 1.29 1.26 -0.39
C 1.86 -1.40 0.14
C -3.91 0.64 0.01

C[S@@](=O)c1cccc(/C=C/Cc2ccccc2)c1, C16H16OS

Frequencies (harmonic, cm-1): 3, 28, 40, 44, 78, 79, 120, 149, 183, 211, 237, 266, 274, 327, 335, 364, 399, 405, 410, 447, 487, 503, 572, 580, 629, 656, 689, 698, 709, 715, 770, 773, 820, 821, 860, 920, 921, 930, 943, 952, 956, 975, 987, 992, 1000, 1004, 1005, 1012, 1022, 1051, 1090, 1100, 1107, 1126, 1172, 1184, 1198, 1203, 1229, 1239, 1274, 1318, 1328, 1334, 1344, 1349, 1362, 1382, 1452, 1462, 1469, 1482, 1488, 1507, 1535, 1619, 1633, 1641, 1656, 1705, 3024, 3043, 3058, 3152, 3154, 3156, 3156, 3171, 3172, 3174, 3180, 3186, 3195, 3196, 3202, 3207
Zero-point energy: 722.3 kJ/mol
Entropy at 298.15 K (vibrations below 60 cm^-1 counted as 60): 554.0 J/(mol K)
Rotational constants (GHz): 0.948, 0.145, 0.135

34
C16H16OS
H -2.55 -4.85 0.89
H -2.89 -2.78 -0.42
H 0.53 -0.15 2.44
H 1.41 -5.18 -0.70
C 0.47 -4.65 -0.63
C -0.29 -0.24 -0.08
C -0.54 -5.15 0.18
C 0.48 0.84 2.00
H -0.93 0.64 -1.87
S 0.25 4.97 0.12
H 2.16 6.15 -0.59
C -1.76 -4.47 0.26
H -2.19 -1.45 -2.38
C 0.75 3.22 2.21
C 0.07 0.97 0.67
C 0.27 -3.49 -1.37
O -0.31 4.78 -1.24
H 2.39 4.38 -0.73
C 0.82 1.95 2.76
C 0.37 3.35 0.88
C 2.02 5.19 -0.10
C 0.02 2.25 0.11
H -0.57 -1.57 -3.00
H 1.06 -3.11 -2.00
C -1.15 -1.53 -2.07
C -1.95 -3.31 -0.48
C -0.94 -2.80 -1.30
H 0.99 4.10 2.80
H -0.30 2.42 -0.91
C -0.78 -0.28 -1.32
H -0.15 -1.18 0.45
H 1.12 1.83 3.79
H 2.51 5.19 0.87
H -0.39 -6.05 0.75

c1ccc(C[N@@]2C[C@@H]2c2ccco2)cc1, C13H13NO

Frequencies (harmonic, cm-1): 10, 31, 55, 79, 138, 175, 192, 280, 333, 383, 403, 409, 456, 479, 602, 610, 627, 678, 692, 707, 741, 744, 823, 825, 853, 861, 879, 897, 916, 921, 944, 989, 992, 1006, 1018, 1022, 1042, 1049, 1057, 1091, 1102, 1113, 1116, 1164, 1172, 1184, 1198, 1225, 1232, 1252, 1272, 1296, 1320, 1352, 1392, 1396, 1458, 1486, 1494, 1512, 1534, 1552, 1633, 1648, 1655, 2956, 3053, 3112, 3136, 3165, 3182, 3192, 3204, 3212, 3217, 3259, 3271, 3293
Zero-point energy: 604.2 kJ/mol
Entropy at 298.15 K (vibrations below 60 cm^-1 counted as 60): 466.6 J/(mol K)
Rotational constants (GHz): 1.107, 0.362, 0.303

28
C13H13NO
H -1.59 0.61 2.35
H -2.50 -1.98 -1.41
H 2.91 1.00 1.54
C 0.50 -2.62 -2.85
H -3.40 2.69 2.23
C 1.72 -0.96 0.33
H -2.17 4.54 0.65
C 1.33 -2.08 -1.88
C -0.88 -2.59 -2.69
H 2.55 -0.44 -0.17
C -1.86 3.57 0.98
H 2.15 -1.77 0.91
H 1.64 1.25 2.85
C -1.42 -2.02 -1.54
H 1.25 1.51 -0.22
N 1.03 -0.07 1.26
C 1.86 0.98 1.83
H 0.93 -3.05 -3.74
H -1.53 -3.00 -3.45
C -0.59 -1.48 -0.56
C 0.79 -1.51 -0.72
H -1.02 -1.03 0.32
H 2.40 -2.10 -2.01
C -0.43 1.92 1.08
C -1.49 1.54 1.83
O -0.63 3.17 0.56
C 0.86 1.29 0.77
C -2.43 2.63 1.76

c1ccc(C[N@@]2C[C@H]2c2ccco2)cc1, C13H13NO

Frequencies (harmonic, cm-1): 17, 39, 59, 96, 114, 197, 214, 316, 332, 360, 409, 432, 477, 506, 609, 611, 627, 634, 708, 722, 745, 754, 796, 824, 835, 859, 876, 885, 900, 922, 946, 987, 992, 1004, 1018, 1020, 1028, 1049, 1059, 1099, 1110, 1116, 1126, 1167, 1172, 1175, 1197, 1224, 1237, 1260, 1264, 1312, 1327, 1353, 1390, 1395, 1445, 1487, 1497, 1514, 1533, 1546, 1634, 1640, 1655, 3000, 3061, 3109, 3166, 3170, 3180, 3188, 3197, 3206, 3208, 3257, 3268, 3293
Zero-point energy: 605.0 kJ/mol
Entropy at 298.15 K (vibrations below 60 cm^-1 counted as 60): 461.2 J/(mol K)
Rotational constants (GHz): 0.905, 0.569, 0.417

28
C13H13NO
H -0.77 -1.76 -0.19
C 1.12 -0.78 -0.39
C 3.33 0.49 0.75
H -3.09 -0.71 0.90
H 4.19 0.98 1.19
H 0.55 -1.24 1.63
C -0.08 -1.46 -1.00
H -1.53 1.37 -2.06
C 3.16 0.49 -0.63
C -2.41 0.12 0.99
C -1.59 0.47 -1.47
C -1.19 1.80 1.80
H 1.91 -0.14 -2.27
H 0.22 -2.37 -1.52
H -2.40 0.64 3.18
H -0.67 2.57 2.33
C -2.17 -0.75 -2.08
C -2.05 0.82 2.18
H 2.52 -0.13 2.63
H -2.59 -0.70 -3.08
C 2.06 -0.15 -1.20
H -2.64 -1.46 -1.42
C -1.73 0.71 -0.03
O -0.98 1.75 0.46
C 2.40 -0.14 1.56
H 3.88 0.98 -1.27
N -0.72 -0.61 -1.99
C 1.29 -0.77 0.99

O=C(Cc1cccnc1)c1nn[nH]n1, C8H7N5O

Frequencies (harmonic, cm-1): 25, 34, 53, 92, 164, 198, 241, 298, 394, 406, 466, 508, 527, 623, 637, 650, 701, 728, 743, 788, 813, 867, 949, 950, 975, 1007, 1023, 1044, 1052, 1060, 1096, 1121, 1138, 1202, 1213, 1223, 1245, 1272, 1278, 1313, 1343, 1377, 1460, 1468, 1477, 1515, 1532, 1621, 1639, 1772, 3077, 3140, 3172, 3176, 3182, 3209, 3650
Zero-point energy: 406.3 kJ/mol
Entropy at 298.15 K (vibrations below 60 cm^-1 counted as 60): 442.8 J/(mol K)
Rotational constants (GHz): 1.299, 0.472, 0.400

21
C8H7N5O
N 2.33 0.05 1.54
N -3.57 0.45 1.31
H -4.32 0.95 1.74
H 3.73 1.53 1.36
C -0.10 -1.25 -1.06
C 2.96 0.98 0.83
H 0.85 -1.39 1.50
C 2.68 1.27 -0.50
N -2.02 -0.94 1.10
N -2.93 -0.53 1.94
H 1.43 0.74 -2.17
C 1.68 0.54 -1.14
H 0.20 -1.58 -2.06
H 3.23 2.04 -1.02
C 1.37 -0.64 0.91
O -1.58 0.21 -2.26
C 1.01 -0.45 -0.42
N -3.14 0.70 0.09
C -1.31 -0.37 -1.23
H -0.34 -2.11 -0.44
C -2.16 -0.19 -0.02

CC(=O)CBCc1cccs1, C8H11BOS

Frequencies (harmonic, cm-1): 37, 61, 70, 96, 134, 149, 228, 245, 293, 337, 387, 501, 521, 555, 581, 589, 668, 681, 713, 756, 779, 835, 838, 866, 885, 919, 943, 978, 1020, 1032, 1057, 1080, 1102, 1136, 1159, 1179, 1188, 1247, 1281, 1298, 1390, 1393, 1434, 1468, 1470, 1479, 1485, 1556, 1768, 2628, 3018, 3036, 3078, 3091, 3106, 3142, 3160, 3216, 3230, 3255
Zero-point energy: 453.5 kJ/mol
Entropy at 298.15 K (vibrations below 60 cm^-1 counted as 60): 449.2 J/(mol K)
Rotational constants (GHz): 1.523, 0.681, 0.596

22
C8H11BOS
H 1.61 -0.88 1.86
C 0.41 1.51 -1.74
S -0.61 -2.08 -0.70
H 1.32 -2.80 -2.02
H 1.19 2.13 -2.15
H 2.94 -1.93 -0.16
C 1.15 -1.30 0.98
C -1.28 -0.76 1.70
C -1.38 1.46 0.09
H -1.92 0.79 -0.59
H 0.01 1.23 2.03
C -0.22 -1.36 0.81
B -0.83 0.70 1.35
C 1.04 -2.32 -1.10
H -2.09 2.19 0.50
C 1.87 -1.86 -0.11
H 0.82 0.57 -1.36
H -0.30 1.24 -2.53
C -0.31 2.23 -0.63
H -2.27 -1.04 1.35
H -1.14 -1.07 2.73
O -0.01 3.37 -0.31